Conformers of FC(F)(F)O/C=C\C=C\Br (calculated, isolated molecules, atoms numbered as in the SMILES, hydrogens last, machine-learned potential, ±0.004 eV):

conformer: shape, ΔE (eV)
1: F1-C2-O5-C6 60°; C2-O5-C6-C7 -179°; C6-C7-C8-C9 180°, 0.000
2: F1-C2-O5-C6 180°; C2-O5-C6-C7 -179°; C6-C7-C8-C9 1°, 0.089
3: F1-C2-O5-C6 -61°; C2-O5-C6-C7 0°; C6-C7-C8-C9 -180°, 0.231